Conformers of C=C[C@@H](OC)OC#N (calculated, gas phase, atoms numbered as in the SMILES, hydrogens last, from a machine-learned potential, ±0.004 eV)

conformer	shape	relative energy (eV)
1	C1-C2-C3-O4 1°; C2-C3-O4-C5 -172°; C2-C3-O6-C7 -62°	0.000
2	C1-C2-C3-O4 142°; C2-C3-O4-C5 -173°; C2-C3-O6-C7 77°	0.003
3	C1-C2-C3-O4 9°; C2-C3-O4-C5 -171°; C2-C3-O6-C7 77°	0.042
4	C1-C2-C3-O4 -129°; C2-C3-O4-C5 54°; C2-C3-O6-C7 174°	0.063
5	C1-C2-C3-O4 -125°; C2-C3-O4-C5 -170°; C2-C3-O6-C7 95°	0.065

15
C=C[C@@H](OC)OC#N conformer 1, 0.000 eV
C 1.6449 -1.2855 0.9046
C 0.7413 -0.4173 1.3474
C -0.0358 0.4866 0.4525
O 0.2821 0.2883 -0.8568
C -0.2905 1.2492 -1.7378
O -1.4879 0.2562 0.6797
C -1.8813 -0.9415 0.3931
N -2.2809 -2.0013 0.1409
H 2.1728 -1.9280 1.5927
H 1.8667 -1.3694 -0.1483
H 0.5046 -0.3306 2.3993
H 0.0387 1.5363 0.7443
H 0.0024 2.2579 -1.4416
H -1.3762 1.1700 -1.7449
H 0.0991 1.0291 -2.7249

15
C=C[C@@H](OC)OC#N conformer 2, 0.003 eV
C 1.2472 -1.0626 1.7827
C 1.1456 -0.8422 0.4749
C 0.1028 0.0510 -0.0862
O 0.5959 0.7704 -1.1252
C -0.2985 1.7670 -1.6133
O -1.0052 -0.7944 -0.6509
C -1.7726 -1.2817 0.2607
N -2.4676 -1.7107 1.0865
H 0.5823 -0.5804 2.4864
H 1.9900 -1.7367 2.1814
H 1.7919 -1.3207 -0.2480
H -0.3805 0.6707 0.6761
H 0.2620 2.3559 -2.3302
H -0.6363 2.4064 -0.7959
H -1.1569 1.3078 -2.0990

15
C=C[C@@H](OC)OC#N conformer 3, 0.042 eV
C -0.9396 -1.9788 0.9866
C -0.8949 -0.6514 1.0363
C 0.0096 0.1680 0.1819
O 0.6268 -0.5747 -0.7665
C 1.6510 0.1255 -1.4667
O -0.8257 1.1847 -0.5402
C -1.1687 2.1766 0.2049
N -1.4726 3.0709 0.8815
H -1.6100 -2.5295 1.6286
H -0.3103 -2.5321 0.3064
H -1.5169 -0.0868 1.7188
H 0.7137 0.7666 0.7710
H 2.3840 0.5279 -0.7654
H 1.2268 0.9326 -2.0605
H 2.1270 -0.5996 -2.1168

15
C=C[C@@H](OC)OC#N conformer 4, 0.063 eV
C -0.5691 0.9264 1.9265
C -0.6469 -0.2061 1.2350
C 0.3652 -0.6952 0.2479
O -0.1516 -1.0586 -0.9722
C -0.9374 -0.0583 -1.6187
O 1.3583 0.3734 0.0958
C 2.3653 0.0436 -0.6438
N 3.2880 -0.2098 -1.2996
H -1.3425 1.1902 2.6320
H 0.2608 1.6060 1.8070
H -1.4808 -0.8843 1.3666
H 0.8971 -1.5723 0.6151
H -0.3571 0.8495 -1.7771
H -1.8292 0.1763 -1.0387
H -1.2201 -0.4810 -2.5759